Calculated positions (Å), displacements from the relaxed shape (Å), forces (eV/Å, ±0.009) and work on the way back, half of force times distance (eV), distorted molecules. Atoms in the order of the SMILES, hydrogens last

## CCc1ccc(-c2ccncc2)cc1

atom x y z dx dy dz Fx Fy Fz work
C1 -3.097 -2.903 0.667 -0.019 0.105 0.104 2.102 -9.136 -11.335 1.089
C2 -2.834 -2.208 -0.711 -0.060 0.042 0.017 9.569 -2.973 3.530 0.319
C3 -1.528 -1.194 -0.541 0.110 0.088 0.010 0.934 -4.663 -2.160 0.165
C4 -0.090 -1.661 -0.949 0.232 0.007 -0.145 -11.181 0.391 1.679 1.417
C5 0.815 -0.884 -0.555 0.081 -0.092 0.036 5.696 5.989 0.117 0.043
C6 0.428 0.413 -0.211 -0.077 -0.085 -0.101 1.732 3.252 2.872 0.350
C7 1.542 1.445 0.109 -0.084 0.012 -0.009 2.990 -2.491 -4.626 0.120
C8 2.782 1.372 -0.713 0.045 -0.088 0.012 -4.378 3.671 6.657 0.220
C9 3.723 2.312 -0.350 -0.041 -0.048 0.119 4.260 -2.668 -7.519 0.471
N10 3.886 3.149 0.521 0.120 -0.072 -0.031 -3.514 5.706 7.202 0.528
C11 2.655 3.324 1.317 -0.044 0.134 -0.039 2.925 -3.539 -3.350 0.236
C12 1.653 2.432 1.059 0.029 0.102 -0.127 -4.138 -1.035 3.270 0.320
C13 -0.947 0.783 0.120 -0.135 -0.104 -0.025 26.233 22.561 4.472 3.000
C14 -1.748 0.075 -0.024 0.117 0.066 0.051 -24.041 -22.032 -5.222 2.267
H15 -3.297 -2.371 1.333 0.051 -0.055 -0.027 -2.869 8.833 9.994 0.451
H16 -2.159 -3.470 0.957 0.043 0.097 0.064 -1.450 0.197 -0.491 0.037
H17 -4.059 -3.533 0.514 -0.160 0.176 0.091 1.899 0.294 0.391 0.108
H18 -3.498 -1.699 -1.135 0.167 0.012 -0.082 -6.057 4.103 -2.939 0.361
H19 -2.392 -2.878 -1.484 0.133 0.082 0.036 -0.848 -0.183 0.754 0.050
H20 0.040 -2.620 -1.082 0.161 0.046 0.090 0.504 -4.845 -1.489 0.138
H21 1.855 -1.100 -0.839 0.108 0.020 -0.059 -0.206 0.225 0.799 0.032
H22 2.977 0.916 -1.536 0.182 0.106 0.050 0.595 -3.383 -4.874 0.247
H23 4.646 2.479 -1.094 0.019 0.083 0.027 -1.698 -1.417 1.009 0.061
H24 2.719 3.675 2.269 0.008 -0.211 0.084 0.306 1.898 2.157 0.108
H25 0.806 2.200 1.842 0.000 -0.145 -0.050 1.467 1.543 -1.105 0.084
H26 -1.095 1.828 0.509 -0.080 -0.063 0.016 0.387 -0.943 -0.502 -0.010
H27 -2.787 0.227 0.058 0.093 -0.107 -0.057 -1.217 0.647 0.710 0.111

Sum of the work: 12.325 eV. Energy above the relaxed shape: 10.985 eV

## N=C(COC(F)(F)F)c1ccncc1

atom x y z dx dy dz Fx Fy Fz work
N1 1.780 -0.375 -1.095 -0.023 -0.015 -0.006 0.877 1.202 -0.638 0.017
C2 0.736 -0.203 -0.425 0.008 0.019 0.001 -1.149 -2.292 0.768 0.026
C3 -0.009 -1.396 0.266 -0.005 -0.038 0.017 0.275 2.299 -0.513 0.049
O4 0.738 -2.544 0.048 0.008 0.014 0.033 0.192 -0.972 -0.233 0.010
C5 0.184 -3.648 0.574 -0.013 0.013 0.012 0.551 -1.026 -0.743 0.015
F6 -1.049 -3.889 0.123 -0.016 0.021 0.019 0.095 0.061 -0.242 0.002
F7 0.963 -4.698 0.241 -0.009 -0.014 -0.022 -0.608 0.887 0.327 0.007
F8 0.086 -3.578 1.882 -0.015 -0.005 -0.009 0.144 -0.068 0.780 0.004
C9 0.107 1.094 -0.287 -0.010 -0.030 -0.003 0.437 2.083 -0.239 0.033
C10 -1.044 1.328 0.444 0.014 -0.011 0.012 -0.618 0.323 0.146 0.005
C11 -1.585 2.608 0.565 -0.018 -0.022 0.046 1.750 0.415 -1.337 0.051
N12 -0.996 3.662 -0.018 0.001 -0.030 0.029 -0.128 0.594 0.041 0.008
C13 0.144 3.491 -0.717 0.012 0.016 0.016 -0.917 -2.110 0.827 0.016
C14 0.722 2.234 -0.867 0.000 0.005 0.013 -0.151 -0.271 0.053 0.000
H15 2.117 -1.315 -1.102 0.022 0.020 -0.007 0.014 -0.834 0.093 0.009
H16 -0.095 -1.163 1.314 -0.016 0.010 -0.007 -0.011 -0.082 0.542 0.002
H17 -1.005 -1.454 -0.153 0.004 0.001 0.012 -0.226 -0.228 -0.177 0.002
H18 -1.609 0.566 0.917 -0.022 0.032 -0.006 -0.185 -0.882 0.329 0.013
H19 -2.492 2.815 1.082 -0.013 -0.001 0.011 -0.469 -0.054 0.388 -0.005
H20 0.593 4.314 -1.194 0.009 -0.033 -0.008 0.247 1.078 -0.282 0.016
H21 1.635 2.125 -1.442 0.001 0.023 0.001 -0.121 -0.121 0.105 0.001

Sum of the work: 0.281 eV. Energy above the relaxed shape: 0.284 eV

## CN(C)CC(=O)/C=C(/O)CN

atom x y z dx dy dz Fx Fy Fz work
C1 1.897 -1.479 -1.091 0.000 0.000 0.000 -0.012 -0.002 -0.038 0.000
N2 1.170 -0.489 -1.868 0.000 0.000 0.000 0.034 -0.110 0.058 0.000
C3 1.768 -0.344 -3.181 0.000 0.000 0.000 0.007 -0.001 0.004 0.000
C4 1.152 0.783 -1.175 0.000 0.000 0.000 1.382 -2.267 2.051 0.000
C5 0.316 0.792 0.099 0.000 0.000 0.000 0.032 -0.055 0.093 0.000
O6 0.662 1.520 1.024 0.000 0.000 0.000 -0.019 0.002 -0.021 0.000
C7 -0.875 -0.036 0.112 0.000 0.000 0.000 -0.007 0.004 -0.003 0.000
C8 -1.727 -0.060 1.160 0.000 0.000 0.000 0.000 0.032 0.024 0.000
O9 -2.812 -0.834 1.131 0.000 0.000 0.000 -0.005 -0.004 0.001 0.000
C10 -1.575 0.748 2.438 0.000 0.000 0.000 0.024 -0.008 -0.022 0.000
N11 -2.718 0.480 3.319 0.000 0.000 0.000 -0.008 -0.010 0.006 0.000
H12 1.428 -1.602 -0.116 0.000 0.000 0.000 -0.002 -0.005 0.006 0.000
H13 1.872 -2.438 -1.607 0.000 0.000 0.000 0.005 0.004 0.006 0.000
H14 2.948 -1.191 -0.938 0.000 0.000 0.000 0.004 -0.001 0.002 0.000
H15 2.811 0.006 -3.130 0.000 0.000 0.000 0.005 -0.003 0.000 0.000
H16 1.756 -1.303 -3.696 0.000 0.000 0.000 -0.003 0.011 0.008 0.000
H17 1.196 0.371 -3.770 0.000 0.000 0.000 -0.013 0.016 -0.014 0.000
H18 2.157 1.136 -0.902 0.000 0.000 0.000 0.026 -0.055 0.049 0.000
H19 0.745 1.473 -1.785 0.035 -0.060 0.053 -1.445 2.451 -2.204 0.157
H20 -1.081 -0.653 -0.750 0.000 0.000 0.000 0.005 0.000 -0.001 0.000
H21 -3.252 -0.662 1.992 0.000 0.000 0.000 0.007 0.000 -0.006 0.000
H22 -1.490 1.801 2.183 0.000 0.000 0.000 -0.001 0.000 0.001 0.000
H23 -0.631 0.487 2.911 0.000 0.000 0.000 -0.017 -0.001 -0.006 0.000
H24 -2.422 0.128 4.216 0.000 0.000 0.000 0.001 0.000 0.002 0.000
H25 -3.265 1.310 3.480 0.000 0.000 0.000 -0.002 0.001 0.002 0.000

Sum of the work: 0.157 eV. Energy above the relaxed shape: 0.143 eV